Computed reaction energies (gas phase, 298.15 K, machine-learned potential, ±0.7 kcal/mol):

reaction: ΔH (kcal/mol)
O=S(=O)(CC1CC1)NCCc1ccccc1 + methane (C) → ethylbenzene (CCc1ccccc1) + CNS(=O)(=O)CC1CC1: 6.6
O=S(=O)(CC1CC1)NCCc1ccccc1 + hydrogen ([H][H]) → CC(C)CS(=O)(=O)NCCc1ccccc1: -37.0
O=S(=O)(CC1CC1)NCCc1ccccc1 + methane (C) → methylcyclopropane (CC1CC1) + CS(=O)(=O)NCCc1ccccc1: 4.0
O=S(=O)(CC1CC1)NCCc1ccccc1 + chlorine (ClCl) → O=S(=O)(CC1CC1)NCCc1ccc(Cl)cc1 + hydrogen chloride (Cl): -29.3
O=S(=O)(CC1CC1)NCCl + methane (C) → methylcyclopropane (CC1CC1) + CS(=O)(=O)NCCl: 4.0
O=S(=O)(CC1CC1)NCCl + water (O) → O=S(=O)(CC1CC1)NCO + hydrogen chloride (Cl): 1.2
O=S(=O)(CC1CC1)NCCl + hydrogen ([H][H]) → CC(C)CS(=O)(=O)NCCl: -37.2
O=S(=O)(CC1CC1)NCCl + hydrogen ([H][H]) → CCCCS(=O)(=O)NCCl: -35.8
O=S(=O)(CCO)NCBr + methane (C) → CCS(=O)(=O)NCBr + methanol (CO): 6.0
O=S(=O)(CCO)NCBr + chlorine (ClCl) → O=S(=O)(CC(O)Cl)NCBr + hydrogen chloride (Cl): -33.3
O=S(=O)(CCO)NCBr + chlorine (ClCl) → O=S(=O)(CCO)NC(Cl)Br + hydrogen chloride (Cl): -23.9
O=S(=O)(CCO)NCBr → C=CS(=O)(=O)NCBr + water (O): 13.7
O=S(=O)(CCO)NCC(F)(F)F + methane (C) → CC(F)(F)F + CNS(=O)(=O)CCO: 0.2
O=S(=O)(CCO)NCC(F)(F)F + chlorine (ClCl) → O=S(=O)(CCO)NC(Cl)C(F)(F)F + hydrogen chloride (Cl): -24.9
O=S(=O)(CCO)NCC(F)(F)F → O=CCS(=O)(=O)NCC(F)(F)F + hydrogen ([H][H]): 22.5
O=S(=O)(CCO)NCC(F)(F)F + chlorine (ClCl) → O=S(=O)(NCC(F)(F)F)C(Cl)CO + hydrogen chloride (Cl): -24.4